Computed geometry and vibrations of C#C[C@@H]1[C@@H](C(C)=O)[C@@H]2NCC[C@@H](O)[C@]12Cl, C11H14ClNO2 (isolated molecules, Å, at the energy minimum):

Vibrational wavenumbers, cm⁻¹: 53, 64, 93, 102, 113, 136, 145, 171, 205, 233, 262, 281, 325, 357, 362, 388, 405, 421, 491, 538, 551, 571, 601, 632, 646, 660, 710, 756, 790, 837, 878, 890, 926, 955, 971, 995, 1004, 1035, 1060, 1064, 1095, 1107, 1138, 1161, 1181, 1185, 1205, 1217, 1249, 1258, 1278, 1300, 1334, 1353, 1380, 1384, 1386, 1402, 1427, 1429, 1476, 1484, 1500, 1502, 1518, 1774, 2172, 3032, 3038, 3040, 3071, 3078, 3084, 3104, 3106, 3109, 3124, 3164, 3461, 3548, 3797
Zero-point energy: 6.405 eV
Entropy at 298.15 K (vibrations below 60 cm^-1 counted as 60): 508.3 J/(mol K)
Rotational constants (GHz): 0.676, 0.470, 0.430

29
C#C[C@@H]1[C@@H](C(C)=O)[C@@H]2NCC[C@@H](O)[C@]12Cl
C 0.0838 -2.4848 -2.4060
C 0.2759 1.4277 1.4914
C 0.4643 1.3297 -0.0223
C -3.1866 1.6455 0.1135
H -0.3574 0.2254 3.1219
C -0.3706 -0.4294 -0.9846
H 1.7593 0.0609 -1.2553
C -0.2276 0.1079 2.0467
H 2.4870 -0.5365 0.8470
H 1.8901 2.4711 1.7546
C 0.7452 -1.0531 1.7694
O -0.5998 -0.3988 -3.3540
C 1.0406 -0.0501 -0.4431
C -0.7961 1.0510 -0.8827
H -0.8934 -1.0830 -0.2886
H -1.2139 -0.0927 1.6305
H 0.1759 -1.9807 1.6885
N 1.5869 -0.9036 0.5713
C -0.3421 -1.0427 -2.3615
H 0.3107 -2.7791 -3.4257
Cl 1.3878 2.7584 -0.5852
H -0.4443 2.2240 1.7001
H 1.4209 -1.1724 2.6124
H 0.9440 -2.6399 -1.7536
H -0.6730 1.5059 -1.8658
O 1.5084 1.6789 2.1446
H -0.7275 -3.1045 -2.0209
H -4.1445 1.8867 0.5031
C -2.1040 1.3784 -0.3458